# Conformers of C=CC[C@H]1N[C@@H]1[S@](C)=O, calculated (gas phase, atoms numbered as in the SMILES, hydrogens last, machine-learned potential, ±0.4 kJ/mol)

conformer: shape | relative energy (kJ/mol)
- 1: C1-C2-C3-C4 -120°; C2-C3-C4-N5 -37°; N5-C6-S7-C8 83°; hydrogen bond N5-H···O9 2.24 Å | 0.00
- 2: C1-C2-C3-C4 121°; C2-C3-C4-N5 80°; N5-C6-S7-C8 84°; hydrogen bond N5-H···O9 2.24 Å | 0.28
- 3: C1-C2-C3-C4 -119°; C2-C3-C4-N5 -153°; N5-C6-S7-C8 83°; hydrogen bond N5-H···O9 2.25 Å | 1.18
- 4: C1-C2-C3-C4 119°; C2-C3-C4-N5 -154°; N5-C6-S7-C8 83°; hydrogen bond N5-H···O9 2.24 Å | 1.21
- 5: C1-C2-C3-C4 -115°; C2-C3-C4-N5 85°; N5-C6-S7-C8 83°; hydrogen bond N5-H···O9 2.26 Å | 2.62